**Reaction energies (computed, gas phase, 298.15 K, ±0.8 kcal/mol)**

| reaction | reaction enthalpy (kcal/mol) | Gibbs energy of reaction (kcal/mol) |
| --- | --- | --- |
| COC1CC(Cl)N1 + hydrogen chloride (Cl) → COC1CCN1 + chlorine (ClCl) | 34.2 | 33.7 |
| COC1(Cl)CCN1 + hydrogen chloride (Cl) → COC1CCN1 + chlorine (ClCl) | 37.3 | 36.5 |
| NC(=O)N1CC(Cl)(Cc2ccccc2)CC1=O + hydrogen chloride (Cl) → NC(=O)N1CC(Cc2ccccc2)CC1=O + chlorine (ClCl) | 30.8 | 30.0 |
| NC(=O)N1CC(Cc2cccc(Cl)c2)CC1=O + hydrogen chloride (Cl) → NC(=O)N1CC(Cc2ccccc2)CC1=O + chlorine (ClCl) | 29.2 | 29.0 |
| NC(=O)N1CC(Cc2ccccc2Cl)CC1=O + hydrogen chloride (Cl) → NC(=O)N1CC(Cc2ccccc2)CC1=O + chlorine (ClCl) | 29.9 | 29.7 |
| NC(=O)N1C(=O)CC(Cc2ccccc2)C1Cl + hydrogen chloride (Cl) → NC(=O)N1CC(Cc2ccccc2)CC1=O + chlorine (ClCl) | 31.2 | 30.5 |
| CN1CCC(N)C1 + toluene (Cc1ccccc1) → NC1CCN(Cc2ccccc2)C1 + methane (C) | -4.4 | -1.5 |
| NC1CCN(Cc2ccccc2[N+](=O)[O-])C1 + water (O) → NC1CCN(Cc2ccccc2)C1 + nitric acid (O[N+](=O)[O-]) | 28.2 | 26.3 |
| NC1CCN(Cc2cccc(Cl)c2)C1 + hydrogen chloride (Cl) → NC1CCN(Cc2ccccc2)C1 + chlorine (ClCl) | 29.2 | 28.4 |
| NC1CCN(Cc2ccccc2Cl)C1 + hydrogen chloride (Cl) → NC1CCN(Cc2ccccc2)C1 + chlorine (ClCl) | 28.8 | 28.0 |